Calculated bond dissociation enthalpy by substituent (gas phase, 298.15 K, ±2 kJ/mol):

| substituent | molecule | product | bond dissociation enthalpy (kJ/mol) |
| --- | --- | --- | --- |
| cyclopropyl | CC(=O)c1cccc(C(=O)NCC2CC2)c1 | CC(=O)c1[c]ccc(C(=O)NCC2CC2)c1 + [H] | 468.7 |
| isopropyl | CC(=O)c1cccc(C(=O)NCC(C)C)c1 | CC(=O)c1[c]ccc(C(=O)NCC(C)C)c1 + [H] | 468.8 |
| vinyl | C=CCNC(=O)c1cccc(C(C)=O)c1 | C=CCNC(=O)c1cc[c]c(C(C)=O)c1 + [H] | 468.9 |
| ethynyl | C#CCNC(=O)c1cccc(C(C)=O)c1 | C#CCNC(=O)c1cc[c]c(C(C)=O)c1 + [H] | 469.2 |
| methoxy | COCNC(=O)c1cccc(C(C)=O)c1 | COCNC(=O)c1cc[c]c(C(C)=O)c1 + [H] | 469.2 |
| cyano | CC(=O)c1cccc(C(=O)NCC#N)c1 | CC(=O)c1[c]ccc(C(=O)NCC#N)c1 + [H] | 469.5 |
| acetoxy | CC(=O)OCNC(=O)c1cccc(C(C)=O)c1 | CC(=O)OCNC(=O)c1cc[c]c(C(C)=O)c1 + [H] | 469.7 |
| methoxycarbonyl | COC(=O)CNC(=O)c1cccc(C(C)=O)c1 | COC(=O)CNC(=O)c1cc[c]c(C(C)=O)c1 + [H] | 469.8 |

| substituent | molecule | product | bond dissociation enthalpy (kJ/mol) |
| --- | --- | --- | --- |
| mercapto | Sc1cccc(CCl)c1 | Sc1cccc([CH]Cl)c1 + [H] | 360.6 |
| vinyl | C=Cc1cccc(CCl)c1 | C=Cc1cccc([CH]Cl)c1 + [H] | 360.9 |
| phenoxy | ClCc1cccc(Oc2ccccc2)c1 | Cl[CH]c1cccc(Oc2ccccc2)c1 + [H] | 361.2 |
| ethyl | CCc1cccc(CCl)c1 | CCc1cccc([CH]Cl)c1 + [H] | 361.3 |
| isopropyl | CC(C)c1cccc(CCl)c1 | CC(C)c1cccc([CH]Cl)c1 + [H] | 361.3 |
| 4-pyridyl | ClCc1cccc(-c2ccncc2)c1 | Cl[CH]c1cccc(-c2ccncc2)c1 + [H] | 361.4 |
| phenyl | ClCc1cccc(-c2ccccc2)c1 | Cl[CH]c1cccc(-c2ccccc2)c1 + [H] | 361.7 |
| difluoromethyl | FC(F)c1cccc(CCl)c1 | FC(F)c1cccc([CH]Cl)c1 + [H] | 361.8 |

| substituent | molecule | product | bond dissociation enthalpy (kJ/mol) |
| --- | --- | --- | --- |
| amino | Nc1cccc(OCC(=O)O)c1 | Nc1cccc(O[CH]C(=O)O)c1 + [H] | 369.4 |
| cyclopropyl | O=C(O)COc1cccc(C2CC2)c1 | O=C(O)[CH]Oc1cccc(C2CC2)c1 + [H] | 370.3 |
| methoxy | COc1cccc(OCC(=O)O)c1 | COc1cccc(O[CH]C(=O)O)c1 + [H] | 370.7 |
| isopropyl | CC(C)c1cccc(OCC(=O)O)c1 | CC(C)c1cccc(O[CH]C(=O)O)c1 + [H] | 370.8 |
| phenyl | O=C(O)COc1cccc(-c2ccccc2)c1 | O=C(O)[CH]Oc1cccc(-c2ccccc2)c1 + [H] | 371.0 |
| fluoro | O=C(O)COc1cccc(F)c1 | O=C(O)[CH]Oc1cccc(F)c1 + [H] | 373.1 |
| cyano | N#Cc1cccc(OCC(=O)O)c1 | N#Cc1cccc(O[CH]C(=O)O)c1 + [H] | 377.3 |
| methylsulfonyl | CS(=O)(=O)c1cccc(OCC(=O)O)c1 | CS(=O)(=O)c1cccc(O[CH]C(=O)O)c1 + [H] | 379.4 |